Proton affinities of CP(C)(C)=O (calculated, gas phase, 298.15 K, from a machine-learned potential, ±1.7 kJ/mol)

ion formed,atom,proton affinity (kJ/mol)
CP(C)(C)=[OH+],O,920.5